Calculated conformers (gas phase, atoms numbered as in the SMILES, hydrogens last, machine-learned potential, ±0.1 kcal/mol)

c1ccc(C[C@@H]2C[C@@H]3CCC[C@H]2C3)cc1

conformer	shape	ΔE (kcal/mol)
1	C3-C4-C5-C6 65°; C4-C5-C6-C7 -174°; C7 on C8 axial; C6 on C12 axial	0.00
2	C3-C4-C5-C6 -22°; C4-C5-C6-C7 -61°; C7 on C8 axial; C6 on C12 axial	1.16
3	C3-C4-C5-C6 101°; C4-C5-C6-C7 53°; C7 on C8 axial; C6 on C12 axial	3.16
4	C3-C4-C5-C6 75°; C4-C5-C6-C7 178°	5.26

c1ccc(C[C@@H]2C[C@H]3CCC[C@@H]2C3)cc1

conformer	shape	ΔE (kcal/mol)
1	C3-C4-C5-C6 70°; C4-C5-C6-C7 -174°; C7 on C8 axial; C6 on C12 axial	0.00
2	C3-C4-C5-C6 108°; C4-C5-C6-C7 -61°; C7 on C8 axial; C6 on C12 axial	0.24
3	C3-C4-C5-C6 89°; C4-C5-C6-C7 64°; C7 on C8 axial; C6 on C12 axial	1.14
4	C3-C4-C5-C6 69°; C4-C5-C6-C7 -175°	5.82

c1coc([C@@H]2C[C@@H]3CCC[C@H]2C3)c1

conformer	shape	ΔE (kcal/mol)
1	O3-C4-C5-C6 178°; C6 on C7 axial; C5 on C11 axial	0.00
2	O3-C4-C5-C6 43°; C6 on C7 axial; C5 on C11 axial	1.16
3	O3-C4-C5-C6 175°	5.29